**Isomers, computed (isolated molecules, 298.15 K)**

C15H15FO (±0.7 kcal/mol)

isomer: enthalpy above the lowest of these (kcal/mol)
C=C[C@H](OC/C=C\C#CC)c1ccc(F)cc1: 65.7
CC(=O)C[C@@H]1C=C[C@@H](c2ccc(F)cc2)C=C1: 11.9
Cc1ccc([C@H](F)COc2ccccc2)cc1: 0.0

C18H23NOSSi (±0.3 kcal/mol)

C#Cc1csc(C[C@H](OC)[C@@H](c2cccnc2)[Si](C)(C)C)c1: 0.8
C#Cc1csc(C[C@H](OC)[C@H](c2cccnc2)[Si](C)(C)C)c1: 0.0

C14H23N3O5S (±0.3 kcal/mol)

CC(C)(CCO)[C@H]1OCC[C@H]1[C@@H](O)c1cnncc1S(N)(=O)=O: 8.2
CC(C)(CCO)[C@H]1OCC[C@H]1[C@H](O)c1cnncc1S(N)(=O)=O: 6.9
CC(C)(CCO)[C@H]1OCC[C@@H]1[C@H](O)c1cnncc1S(N)(=O)=O: 4.4
CC(C)(CCO)[C@H]1OCC[C@@H]1[C@@H](O)c1cnncc1S(N)(=O)=O: 0.0